Heats of reaction, calculated (isolated molecules, 298.15 K, machine-learned potential, ±2 kJ/mol)

reaction	type	reaction enthalpy (kJ/mol)	ΔG (kJ/mol)
OC1CCC1O ⇌ OC1=CCC1 + O	loss of water	44.6	-1.5
OC1CCC1O ⇌ O=C1CCC1O + [H][H]	loss of hydrogen from the alcohol	66.4	28.7
OC1CCC1O + [H][H] ⇌ OCCCCO	opening of the four-membered ring with hydrogen	-119.3	-86.3
OC1CCC1O + [H][H] ⇌ CC(O)C(C)O	opening of the four-membered ring with hydrogen	-152.0	-119.8
N#CC1CCCC(O)N1 ⇌ N#CC1CCC=CN1 + O	loss of water	43.5	-5.9
N#CC1CCCC(O)N1 ⇌ N#CC1CCCC(=O)N1 + [H][H]	loss of hydrogen from the alcohol	16.8	-22.5
N#CC1CCCC(O)N1 + C ⇌ C#N + CC1CCCC(O)N1	exchange of groups with methane	24.9	23.0
N#CC1CCCC(O)N1 + O ⇌ NC(=O)C1CCCC(O)N1	addition of water to the C≡N bond	-86.4	-39.8
NC(=O)CSCO + O ⇌ N + O=C(O)CSCO	hydrolysis of the C(=O)-N bond	15.4	16.3
NC(=O)CSCO + OO ⇌ NC(=O)CS(=O)CO + O	oxidation of the sulfur atom with hydrogen peroxide	-215.0	-209.3
NC(=O)CSCO + C ⇌ CCSCO + NC=O	exchange of groups with methane	42.3	28.9
NC(=O)CSCO ⇌ NC(=O)CSC=O + [H][H]	loss of hydrogen from the alcohol	49.1	13.3